Bond strengths of CC(=O)NC1COC(Cl)C1 (calculated, gas phase, 298.15 K, ±2 kJ/mol)

| bond | radicals formed | bond dissociation enthalpy (kJ/mol) |
| --- | --- | --- |
| N-H | CC(=O)[N]C1COC(Cl)C1 + [H] (hydrogen atom) | 452.1 |
| C-H | CC(=O)NC1[CH]C(Cl)OC1 + [H] (hydrogen atom) | 414.4 |
| C-H | [CH2]C(=O)NC1COC(Cl)C1 + [H] (hydrogen atom) | 411.8 |
| C-N | C[C]=O (acetyl radical) + [NH]C1COC(Cl)C1 | 410.0 |
| C-H | CC(=O)NC1CO[C](Cl)C1 + [H] (hydrogen atom) | 405.3 |
| C-H | CC(=O)NC1[CH]OC(Cl)C1 + [H] (hydrogen atom) | 401.5 |
| C-N | CC([NH])=O + ClC1C[CH]CO1 | 398.2 |
| C-H | CC(=O)N[C]1COC(Cl)C1 + [H] (hydrogen atom) | 397.7 |
| C-C | [CH3] (methyl radical) + O=[C]NC1COC(Cl)C1 | 372.5 |
| C-Cl | CC(=O)NC1C[CH]OC1 + [Cl] (chlorine atom) | 351.9 |